Calculated conformers (gas phase, atoms numbered as in the SMILES, hydrogens last, from a machine-learned potential, ±0.1 kcal/mol)

**C[S@@](=O)[C@](N)(C#N)CS**

{"conformer": "1", "shape": "C1-S2-C4-N5 67°; S2-C4-N5-H13 153°; S2-C4-C8-S9 -177°; C4-C8-S9-H17 -66°", "energy_above_the_lowest_kcal_per_mol": 0.00}
{"conformer": "2", "shape": "C1-S2-C4-N5 -172°; S2-C4-N5-H13 -70°; S2-C4-C8-S9 -178°; C4-C8-S9-H17 52°", "energy_above_the_lowest_kcal_per_mol": 0.82}
{"conformer": "3", "shape": "C1-S2-C4-N5 -178°; S2-C4-N5-H13 174°; S2-C4-C8-S9 -169°; C4-C8-S9-H17 -71°", "energy_above_the_lowest_kcal_per_mol": 1.17}
{"conformer": "4", "shape": "C1-S2-C4-N5 79°; S2-C4-N5-H13 -71°; S2-C4-C8-S9 -66°; C4-C8-S9-H17 -81°", "energy_above_the_lowest_kcal_per_mol": 1.22}
{"conformer": "5", "shape": "C1-S2-C4-N5 -175°; S2-C4-N5-H13 -52°; S2-C4-C8-S9 -71°; C4-C8-S9-H17 56°", "energy_above_the_lowest_kcal_per_mol": 1.27}

17
C[S@@](=O)[C@](N)(C#N)CS conformer 1, 0.00 kcal/mol
C 0.274 -2.341 -0.552
S 0.432 -0.758 -1.385
O -0.742 -0.630 -2.272
C 0.111 0.325 0.104
N 1.212 0.140 1.015
C -1.203 -0.020 0.664
N -2.211 -0.334 1.138
C 0.093 1.743 -0.466
S -0.106 3.029 0.790
H 0.411 -3.090 -1.327
H -0.724 -2.422 -0.125
H 1.055 -2.443 0.199
H 1.323 0.980 1.574
H 1.043 -0.627 1.651
H 1.063 1.931 -0.928
H -0.679 1.820 -1.227
H -1.352 2.696 1.148

17
C[S@@](=O)[C@](N)(C#N)CS conformer 2, 0.82 kcal/mol
C 0.527 0.926 -2.032
S -0.760 1.185 -0.809
O -1.953 0.424 -1.253
C -0.083 0.144 0.618
N -1.124 0.115 1.616
C 1.104 0.845 1.101
N 2.035 1.467 1.391
C 0.225 -1.272 0.142
S 0.823 -2.351 1.464
H 0.295 1.587 -2.863
H 1.493 1.193 -1.605
H 0.500 -0.108 -2.367
H -1.244 1.019 2.054
H -1.998 -0.137 1.161
H 1.022 -1.261 -0.597
H -0.675 -1.674 -0.322
H -0.189 -2.101 2.301

17
C[S@@](=O)[C@](N)(C#N)CS conformer 3, 1.17 kcal/mol
C 0.499 1.756 1.347
S 0.256 0.016 1.714
O -1.141 -0.138 2.180
C 0.206 -0.652 -0.034
N -0.047 -2.056 0.205
C 1.535 -0.457 -0.616
N 2.567 -0.222 -1.084
C -0.854 0.082 -0.865
S -1.185 -0.721 -2.452
H 0.649 2.240 2.309
H -0.391 2.157 0.869
H 1.387 1.881 0.728
H -0.202 -2.524 -0.680
H -0.898 -2.137 0.753
H -1.789 0.057 -0.305
H -0.576 1.117 -1.043
H -0.018 -0.400 -3.024

17
C[S@@](=O)[C@](N)(C#N)CS conformer 4, 1.22 kcal/mol
C 0.613 -1.776 -1.425
S -0.730 -1.155 -0.407
O -0.869 -2.090 0.730
C 0.129 0.402 0.236
N 0.114 1.450 -0.751
C 1.504 0.072 0.603
N 2.587 -0.232 0.874
C -0.638 0.800 1.501
S -2.337 1.328 1.178
H 1.451 -2.048 -0.788
H 0.215 -2.654 -1.927
H 0.900 -1.032 -2.167
H 0.725 1.250 -1.530
H -0.830 1.586 -1.091
H -0.096 1.592 2.010
H -0.705 -0.067 2.156
H -2.033 2.574 0.799

**C[S@@](=O)[C@@](N)(C#N)C[SiH3]**

{"conformer": "1", "shape": "C1-S2-C4-N5 -68°; S2-C4-N5-H13 75°; S2-C4-C8-Si9 58°", "energy_above_the_lowest_kcal_per_mol": 0.00}
{"conformer": "2", "shape": "C1-S2-C4-N5 -66°; S2-C4-N5-H13 -46°; S2-C4-C8-Si9 -67°", "energy_above_the_lowest_kcal_per_mol": 0.86}
{"conformer": "3", "shape": "C1-S2-C4-N5 -62°; S2-C4-N5-H13 -49°; S2-C4-C8-Si9 -178°; hydrogen bond N5-H···O3 2.25 Å", "energy_above_the_lowest_kcal_per_mol": 1.50}
{"conformer": "4", "shape": "C1-S2-C4-N5 -60°; S2-C4-N5-H13 -171°; S2-C4-C8-Si9 56°; hydrogen bond N5-H···O3 2.30 Å", "energy_above_the_lowest_kcal_per_mol": 1.58}
{"conformer": "5", "shape": "C1-S2-C4-N5 -60°; S2-C4-N5-H13 -52°; S2-C4-C8-Si9 -66°; hydrogen bond N5-H···O3 2.30 Å", "energy_above_the_lowest_kcal_per_mol": 2.28}

19
C[S@@](=O)[C@@](N)(C#N)C[SiH3] conformer 1, 0.00 kcal/mol
C -1.051 -2.064 1.244
S 0.267 -1.382 0.241
O -0.148 -1.562 -1.177
C -0.103 0.464 0.485
N -1.335 0.829 -0.147
C -0.156 0.717 1.924
N -0.176 0.850 3.073
C 1.077 1.192 -0.162
Si 1.446 0.882 -1.997
H -0.869 -1.839 2.293
H -2.005 -1.666 0.904
H -1.024 -3.138 1.077
H -2.140 0.511 0.377
H -1.365 0.406 -1.071
H 0.878 2.260 -0.059
H 1.987 0.978 0.405
H 2.208 -0.358 -2.201
H 2.291 2.027 -2.398
H 0.218 0.896 -2.809

19
C[S@@](=O)[C@@](N)(C#N)C[SiH3] conformer 2, 0.86 kcal/mol
C 2.121 1.376 0.508
S 0.470 1.348 -0.187
O 0.623 1.591 -1.644
C 0.182 -0.535 -0.143
N 1.080 -1.208 -1.036
C 0.385 -0.977 1.234
N 0.562 -1.259 2.343
C -1.261 -0.715 -0.618
Si -2.675 -0.080 0.457
H 2.448 2.411 0.450
H 2.778 0.753 -0.096
H 2.092 1.047 1.545
H 1.077 -0.709 -1.923
H 2.028 -1.226 -0.683
H -1.411 -1.785 -0.775
H -1.328 -0.243 -1.603
H -2.622 1.384 0.613
H -2.624 -0.719 1.784
H -3.925 -0.454 -0.229

19
C[S@@](=O)[C@@](N)(C#N)C[SiH3] conformer 3, 1.50 kcal/mol
C 2.698 -0.956 -0.153
S 1.809 0.597 -0.236
O 1.759 0.983 -1.668
C 0.080 -0.063 0.075
N -0.184 -0.962 -1.025
C 0.105 -0.783 1.350
N 0.144 -1.310 2.379
C -0.815 1.182 0.164
Si -2.634 0.848 0.520
H 2.682 -1.323 0.871
H 2.235 -1.662 -0.837
H 3.716 -0.725 -0.456
H 0.063 -0.473 -1.883
H -1.167 -1.200 -1.066
H -0.435 1.851 0.942
H -0.722 1.710 -0.789
H -3.142 -0.194 -0.397
H -3.390 2.093 0.302
H -2.803 0.387 1.908

19
C[S@@](=O)[C@@](N)(C#N)C[SiH3] conformer 4, 1.58 kcal/mol
C 0.933 -1.280 2.158
S 1.248 -0.559 0.551
O 1.034 -1.634 -0.454
C -0.316 0.441 0.380
N -1.402 -0.512 0.427
C -0.390 1.350 1.527
N -0.401 2.077 2.428
C -0.173 1.240 -0.924
Si 0.153 0.303 -2.542
H 1.731 -2.001 2.314
H -0.040 -1.764 2.138
H 0.976 -0.499 2.914
H -2.277 -0.058 0.194
H -1.218 -1.233 -0.265
H -1.106 1.791 -1.064
H 0.611 1.994 -0.807
H -0.222 1.267 -3.598
H -0.712 -0.882 -2.669
H 1.572 -0.041 -2.708

**C[S@@](=O)[C@](N)(C#N)C[SiH3]**

{"conformer": "1", "shape": "C1-S2-C4-N5 -176°; S2-C4-N5-H13 -62°; S2-C4-C8-Si9 -163°", "energy_above_the_lowest_kcal_per_mol": 0.00}
{"conformer": "2", "shape": "C1-S2-C4-N5 -175°; S2-C4-N5-H13 -62°; S2-C4-C8-Si9 -54°", "energy_above_the_lowest_kcal_per_mol": 0.99}
{"conformer": "3", "shape": "C1-S2-C4-N5 73°; S2-C4-N5-H13 -66°; S2-C4-C8-Si9 -173°", "energy_above_the_lowest_kcal_per_mol": 2.64}
{"conformer": "4", "shape": "C1-S2-C4-N5 -65°; S2-C4-N5-H13 -169°; S2-C4-C8-Si9 169°; hydrogen bond N5-H···O3 2.30 Å", "energy_above_the_lowest_kcal_per_mol": 3.22}
{"conformer": "5", "shape": "C1-S2-C4-N5 -179°; S2-C4-N5-H13 -59°; S2-C4-C8-Si9 105°", "energy_above_the_lowest_kcal_per_mol": 3.34}

19
C[S@@](=O)[C@](N)(C#N)C[SiH3] conformer 1, 0.00 kcal/mol
C 0.592 1.769 1.819
S -0.032 2.003 0.155
O 1.142 2.209 -0.728
C -0.557 0.230 -0.237
N -1.007 0.227 -1.611
C -1.664 -0.080 0.667
N -2.513 -0.256 1.432
C 0.613 -0.730 -0.076
Si 0.304 -2.382 -0.936
H -0.194 1.354 2.448
H 0.876 2.755 2.180
H 1.465 1.122 1.780
H -1.814 0.825 -1.741
H -0.256 0.578 -2.197
H 0.818 -0.905 0.980
H 1.496 -0.251 -0.512
H 0.515 -2.272 -2.388
H 1.280 -3.346 -0.388
H -1.062 -2.850 -0.645

19
C[S@@](=O)[C@](N)(C#N)C[SiH3] conformer 2, 0.99 kcal/mol
C -0.270 2.255 -0.165
S -0.747 0.874 -1.206
O 0.466 0.446 -1.953
C -0.903 -0.473 0.094
N -1.180 -1.705 -0.602
C -2.042 -0.095 0.934
N -2.926 0.289 1.575
C 0.379 -0.609 0.911
Si 2.037 -0.867 0.021
H -1.025 2.401 0.607
H -0.227 3.128 -0.812
H 0.712 2.060 0.259
H -2.052 -1.654 -1.115
H -0.432 -1.886 -1.263
H 0.237 -1.490 1.540
H 0.480 0.239 1.592
H 2.882 -1.506 1.054
H 2.686 0.395 -0.362
H 1.924 -1.802 -1.110

19
C[S@@](=O)[C@](N)(C#N)C[SiH3] conformer 3, 2.64 kcal/mol
C -2.417 -0.156 -1.435
S -0.663 -0.424 -1.708
O -0.210 0.662 -2.600
C -0.041 -0.061 0.035
N -0.375 -1.133 0.941
C -0.657 1.184 0.493
N -1.201 2.157 0.805
C 1.470 0.082 -0.104
Si 2.364 0.246 1.551
H -2.794 -0.838 -0.676
H -2.897 -0.373 -2.386
H -2.579 0.884 -1.157
H -1.369 -1.224 1.094
H -0.005 -2.014 0.606
H 1.688 0.934 -0.747
H 1.850 -0.805 -0.622
H 3.715 0.773 1.281
H 2.491 -1.070 2.202
H 1.631 1.176 2.428

19
C[S@@](=O)[C@](N)(C#N)C[SiH3] conformer 4, 3.22 kcal/mol
C 1.546 -0.493 1.964
S 0.527 -1.675 1.075
O -0.486 -2.150 2.045
C -0.396 -0.444 0.009
N -1.171 0.361 0.922
C -1.224 -1.305 -0.864
N -1.887 -1.945 -1.565
C 0.564 0.391 -0.832
Si -0.244 1.449 -2.171
H 0.923 0.327 2.311
H 2.360 -0.150 1.330
H 1.945 -1.058 2.803
H -1.834 0.938 0.421
H -1.683 -0.253 1.549
H 1.297 -0.263 -1.314
H 1.099 1.060 -0.157
H 0.770 2.397 -2.668
H -1.371 2.203 -1.585
H -0.735 0.610 -3.275

**C[S@@](=O)[C@@](N)(C#N)Cc1ccncc1**

{"conformer": "1", "shape": "C1-S2-C4-N5 -65°; S2-C4-N5-H18 -43°; S2-C4-C8-C9 -58°; C4-C8-C9-C10 99°", "energy_above_the_lowest_kcal_per_mol": 0.00}
{"conformer": "2", "shape": "C1-S2-C4-N5 -69°; S2-C4-N5-H18 81°; S2-C4-C8-C9 -176°; C4-C8-C9-C10 92°; hydrogen bond N5-H···O3 2.25 Å", "energy_above_the_lowest_kcal_per_mol": 0.54}
{"conformer": "3", "shape": "C1-S2-C4-N5 -145°; S2-C4-N5-H18 -69°; S2-C4-C8-C9 -58°; C4-C8-C9-C10 99°; hydrogen bond N5-H···O3 2.29 Å", "energy_above_the_lowest_kcal_per_mol": 1.42}
{"conformer": "4", "shape": "C1-S2-C4-N5 -164°; S2-C4-N5-H18 177°; S2-C4-C8-C9 171°; C4-C8-C9-C10 86°", "energy_above_the_lowest_kcal_per_mol": 1.76}
{"conformer": "5", "shape": "C1-S2-C4-N5 -79°; S2-C4-N5-H18 -40°; S2-C4-C8-C9 63°; C4-C8-C9-C10 82°; hydrogen bond N5-H···O3 2.21 Å", "energy_above_the_lowest_kcal_per_mol": 1.84}

**C[S@@](=O)C[C@@](N)(C#N)B(O)O**

{"conformer": "1", "shape": "C1-S2-C4-C5 -179°; S2-C4-C5-N6 -166°; C4-C5-N6-H17 79°; C4-C5-B9-O10 148°; C5-B9-O10-H19 178°; hydrogen bond N6-H···O10 2.20 Å; hydrogen bond O11-H···O3 1.68 Å", "energy_above_the_lowest_kcal_per_mol": 0.00}
{"conformer": "2", "shape": "C1-S2-C4-C5 -174°; S2-C4-C5-N6 66°; C4-C5-N6-H17 79°; C4-C5-B9-O10 140°; C5-B9-O10-H19 -1°; hydrogen bond N6-H···O3 2.07 Å; hydrogen bond O10-H···N6 2.14 Å", "energy_above_the_lowest_kcal_per_mol": 2.17}
{"conformer": "3", "shape": "C1-S2-C4-C5 -154°; S2-C4-C5-N6 178°; C4-C5-N6-H17 51°; C4-C5-B9-O10 60°; C5-B9-O10-H19 176°", "energy_above_the_lowest_kcal_per_mol": 4.38}
{"conformer": "4", "shape": "C1-S2-C4-C5 167°; S2-C4-C5-N6 38°; C4-C5-N6-H17 162°; C4-C5-B9-O10 94°; C5-B9-O10-H19 4°; hydrogen bond O10-H···N6 2.22 Å", "energy_above_the_lowest_kcal_per_mol": 6.38}

**C[S@@](=O)C[C@](N)(C#N)B(O)O**

{"conformer": "1", "shape": "C1-S2-C4-C5 -122°; S2-C4-C5-N6 -65°; C4-C5-N6-H17 -62°; C4-C5-B9-O10 37°; C5-B9-O10-H19 174°; hydrogen bond N6-H···O3 2.27 Å; hydrogen bond O11-H···N6 2.28 Å", "energy_above_the_lowest_kcal_per_mol": 0.00}
{"conformer": "2", "shape": "C1-S2-C4-C5 -167°; S2-C4-C5-N6 74°; C4-C5-N6-H17 -55°; C4-C5-B9-O10 -29°; C5-B9-O10-H19 -176°; hydrogen bond N6-H···O3 2.08 Å", "energy_above_the_lowest_kcal_per_mol": 3.85}
{"conformer": "3", "shape": "C1-S2-C4-C5 179°; S2-C4-C5-N6 -73°; C4-C5-N6-H17 87°; C4-C5-B9-O10 82°; C5-B9-O10-H19 2°", "energy_above_the_lowest_kcal_per_mol": 5.28}